**Computed enthalpies of isomers of C11H14O (gas phase, 298.15 K, ±0.2 kcal/mol)**

isomer: relative enthalpy (kcal/mol)
C/C(=C/CO)c1ccc(C)cc1: 0.0
C/C(=C\CO)c1ccc(C)cc1: 0.4